# Bond dissociation enthalpies, calculated (gas phase, 298.15 K, ±2 kJ/mol)

## CC#CCN=CCCl

bond: radicals formed; bond dissociation enthalpy (kJ/mol)
C-C: methyl radical, [CH3] + [C]#CCN=CCCl; 527.2
C-C: [C]#CC + [CH2]N=CCCl; 459.5
C-H: CC#CCN=[C]CCl + hydrogen atom, [H]; 415.8
C-H: [CH2]C#CCN=CCCl + hydrogen atom, [H]; 381.2
C-C: [CH]=NCC#CC + [CH2]Cl; 367.8
C-H: CC#CCN=C[CH]Cl + hydrogen atom, [H]; 365.2
C-H: CC#C[CH]N=CCCl + hydrogen atom, [H]; 329.9
C-Cl: [CH2]C=NCC#CC + chlorine atom, [Cl]; 302.6
C-N: [CH2]C#CC + [N]=CCCl; 262.9

## CC(=O)C=NCC1CCC1

C-H: CC(=O)C=NCC1[CH]CC1 + hydrogen atom, [H]; 419.9
C-H: CC(=O)C=NCC1C[CH]C1 + hydrogen atom, [H]; 418.5
C-H: CC(=O)C=NC[C]1CCC1 + hydrogen atom, [H]; 415.4
C-H: CC(=O)[C]=NCC1CCC1 + hydrogen atom, [H]; 407.5
C-H: [CH2]C(=O)C=NCC1CCC1 + hydrogen atom, [H]; 400.4
C-C: methyl radical, [CH3] + O=[C]C=NCC1CCC1; 368.7
C-C: acetyl radical, C[C]=O + [CH]=NCC1CCC1; 348.2
C-H: CC(=O)C=N[CH]C1CCC1 + hydrogen atom, [H]; 341.3
C-C: [CH2]N=CC(C)=O + [CH]1CCC1; 318.4
C-N: CC(=O)C=[N] + [CH2]C1CCC1; 317.4

## CC(=O)C=NCOC(C)=O

C-H: CC(=O)[C]=NCOC(C)=O + hydrogen atom, [H]; 413.9
C-H: [CH2]C(=O)OCN=CC(C)=O + hydrogen atom, [H]; 412.2
C-O: CC(=O)C=NC[O] + acetyl radical, C[C]=O; 410.2
C-H: [CH2]C(=O)C=NCOC(C)=O + hydrogen atom, [H]; 400.5
C-C: CC(=O)C=NCO[C]=O + methyl radical, [CH3]; 396.8
C-C: methyl radical, [CH3] + CC(=O)OCN=C[C]=O; 367.1
C-C: acetyl radical, C[C]=O + [CH]=NCOC(C)=O; 352.6
C-H: CC(=O)C=N[CH]OC(C)=O + hydrogen atom, [H]; 332.8
C-N: CC(=O)C=[N] + [CH2]OC(C)=O; 319.8
C-O: [CH2]N=CC(C)=O + CC([O])=O; 311.9

## CC(=O)C=NCS

C-H: CC(=O)[C]=NCS + hydrogen atom, [H]; 404.1
C-H: [CH2]C(=O)C=NCS + hydrogen atom, [H]; 400.6
S-H: CC(=O)C=NC[S] + hydrogen atom, [H]; 365.9
C-C: methyl radical, [CH3] + O=[C]C=NCS; 354.7
C-C: acetyl radical, C[C]=O + [CH]=NCS; 348.9
C-H: CC(=O)C=N[CH]S + hydrogen atom, [H]; 322.6
C-N: CC(=O)C=[N] + [CH2]S; 287.2
C-S: [CH2]N=CC(C)=O + sulfanyl radical, [SH]; 244.6

## CC(=O)CC=NCC(=O)O

O-H: CC(=O)CC=NCC([O])=O + hydrogen atom, [H]; 462.6
C-O: CC(=O)CC=NC[C]=O + hydroxyl radical, [OH]; 458.3
C-H: CC(=O)C[C]=NCC(=O)O + hydrogen atom, [H]; 410.9
C-H: [CH2]C(=O)CC=NCC(=O)O + hydrogen atom, [H]; 403.7
C-C: [CH2]C(C)=O + [CH]=NCC(=O)O; 359.1
C-C: methyl radical, [CH3] + O=[C]CC=NCC(=O)O; 359.1
C-H: CC(=O)[CH]C=NCC(=O)O + hydrogen atom, [H]; 357.4
C-H: CC(=O)CC=N[CH]C(=O)O + hydrogen atom, [H]; 351.4
C-C: [CH2]N=CCC(C)=O + O=[C]O; 332.4
C-C: acetyl radical, C[C]=O + [CH2]C=NCC(=O)O; 299.0
C-N: CC(=O)CC=[N] + [CH2]C(=O)O; 294.1

## CC(=O)CC=NCC(N)=O

N-H: CC(=O)CC=NCC([NH])=O + hydrogen atom, [H]; 484.9
C-N: CC(=O)CC=NC[C]=O + amino radical, [NH2]; 425.5
C-H: CC(=O)C[C]=NCC(N)=O + hydrogen atom, [H]; 415.4
C-H: [CH2]C(=O)CC=NCC(N)=O + hydrogen atom, [H]; 403.7
C-C: methyl radical, [CH3] + NC(=O)CN=CC[C]=O; 357.1
C-C: [CH2]C(C)=O + [CH]=NCC(N)=O; 356.7
C-H: CC(=O)[CH]C=NCC(N)=O + hydrogen atom, [H]; 355.7
C-H: CC(=O)CC=N[CH]C(N)=O + hydrogen atom, [H]; 352.4
C-C: [CH2]N=CCC(C)=O + N[C]=O; 321.5
C-N: CC(=O)CC=[N] + [CH2]C(N)=O; 308.2
C-C: acetyl radical, C[C]=O + [CH2]C=NCC(N)=O; 298.7

## CC(=O)CC=NCOC(F)(F)F

C-F: CC(=O)CC=NCO[C](F)F + fluorine atom, [F]; 533.9
C-O: CC(=O)CC=NC[O] + F[C](F)F; 424.7
C-H: CC(=O)C[C]=NCOC(F)(F)F + hydrogen atom, [H]; 410.9
C-H: [CH2]C(=O)CC=NCOC(F)(F)F + hydrogen atom, [H]; 406.8
C-O: [CH2]N=CCC(C)=O + [O]C(F)(F)F; 363.5
C-H: CC(=O)[CH]C=NCOC(F)(F)F + hydrogen atom, [H]; 358.5
C-C: methyl radical, [CH3] + O=[C]CC=NCOC(F)(F)F; 358.2
C-C: [CH2]C(C)=O + [CH]=NCOC(F)(F)F; 354.9
C-H: CC(=O)CC=N[CH]OC(F)(F)F + hydrogen atom, [H]; 351.2
C-N: CC(=O)CC=[N] + [CH2]OC(F)(F)F; 319.7
C-C: acetyl radical, C[C]=O + [CH2]C=NCOC(F)(F)F; 302.5

## CC(=O)CN=CC#N

C-C: [CH]=NCC(C)=O + [C]#N; 483.0
C-H: CC(=O)CN=[C]C#N + hydrogen atom, [H]; 405.9
C-H: [CH2]C(=O)CN=CC#N + hydrogen atom, [H]; 402.4
C-C: methyl radical, [CH3] + N#CC=NC[C]=O; 358.4
C-H: CC(=O)[CH]N=CC#N + hydrogen atom, [H]; 333.3
C-N: [CH2]C(C)=O + [N]=CC#N; 301.7
C-C: acetyl radical, C[C]=O + [CH2]N=CC#N; 275.6